Electron affinities of radicals, computed (gas phase, 298.15 K, from a machine-learned potential, ±0.5 kcal/mol)

radical: anion | electron affinity (kcal/mol)
[O]CCN=CCCl: [O-]CCN=CCCl | 55.0
CC#C[C](N)C(=O)O: CC#C[C-](N)C(=O)O | 31.1
CC#CC(N)C([O])=O: CC#CC(N)C(=O)[O-] | 85.5
CNC1CCOC1[S]: CNC1CCOC1[S-] | 55.9
[NH]N1CCC(O)CC1=O: [NH-]N1CCC(O)CC1=O | 22.4
NN1CCC([O])CC1=O: NN1CCC([O-])CC1=O | 57.5
NN1CCC(O)[CH]C1=O: NN1CCC(O)[CH-]C1=O | 47.6